Bonds broken and formed (calculated, isolated molecules, 298.15 K, bond dissociation enthalpies in kcal/mol, machine-learned potential, ±0.6 kcal/mol)

CN(C)CC=Cc1cccc(C(=O)O)c1 + [H][H] (hydrogen) -> CC=Cc1cccc(C(=O)O)c1 + CNC (dimethylamine)
Broken: C-N in CN(C)CC=Cc1cccc(C(=O)O)c1 61.0, H-H in [H][H] (hydrogen) 104.1
Formed: C-H in CC=Cc1cccc(C(=O)O)c1 83.1, N-H in CNC (dimethylamine) 93.8
ΔH = 165.1 - 176.9 = -11.8 kcal/mol

CN(C)CC=Cc1cccc(C(C)(C)C)c1 + [H][H] (hydrogen) -> CC=Cc1cccc(C(C)(C)C)c1 + CNC (dimethylamine)
Broken: C-N in CN(C)CC=Cc1cccc(C(C)(C)C)c1 60.9, H-H in [H][H] (hydrogen) 104.1
Formed: C-H in CC=Cc1cccc(C(C)(C)C)c1 82.7, N-H in CNC (dimethylamine) 93.8
ΔH = 165.0 - 176.5 = -11.5 kcal/mol